Computed bond lengths and angles (gas phase, atoms numbered as in the SMILES, hydrogens last)

C=CN1CC[C@](C)(C(C)C)[C@H](/C=N/O)C1

bond: length (Å)
- C1=C2: 1.340
- C2-N3: 1.389
- N3-C4: 1.449
- C4-C5: 1.522
- C5-C6: 1.537
- C6-C7: 1.531
- C6-C8: 1.552
- C8-C9: 1.527
- C8-C10: 1.528
- C6-C11: 1.554
- C11-C12: 1.497
- C12=N13: 1.273
- N13-O14: 1.406
- C11-C15: 1.529
- C15-N3: 1.455

angle: value (degrees)
- C1-C2-N3: 127.6
- C2-N3-C4: 116.7
- C2-N3-C15: 114.3
- C4-N3-C15: 112.9
- N3-C4-C5: 111.0
- C4-C5-C6: 114.4
- C5-C6-C7: 109.8
- C5-C6-C8: 109.3
- C5-C6-C11: 108.2
- C7-C6-C8: 110.9
- C7-C6-C11: 108.9
- C8-C6-C11: 109.7
- C6-C8-C9: 113.4
- C6-C8-C10: 113.7

C=CN1CC[C@](C)(C(C)C)[C@@H](/C=N/O)C1

bond: length (Å)
- C1=C2: 1.340
- C2-N3: 1.388
- N3-C4: 1.449
- C4-C5: 1.521
- C5-C6: 1.533
- C6-C7: 1.535
- C6-C8: 1.554
- C8-C9: 1.529
- C8-C10: 1.528
- C6-C11: 1.551
- C11-C12: 1.494
- C12=N13: 1.274
- N13-O14: 1.405
- C11-C15: 1.528
- C15-N3: 1.454

angle: value (degrees)
- C1-C2-N3: 127.6
- C2-N3-C4: 116.8
- C2-N3-C15: 114.1
- C4-N3-C15: 114.0
- N3-C4-C5: 110.7
- C4-C5-C6: 113.5
- C5-C6-C7: 109.7
- C5-C6-C8: 111.6
- C5-C6-C11: 106.6
- C7-C6-C8: 108.5
- C7-C6-C11: 110.7
- C8-C6-C11: 109.8
- C6-C8-C9: 112.8
- C6-C8-C10: 114.6

CC(=O)OC=C=CP(C)C

bond: length (Å)
- C1-C2: 1.497
- C2=O3: 1.200
- C2-O4: 1.360
- O4-C5: 1.392
- C5=C6: 1.307
- C6=C7: 1.307
- C7-P8: 1.823
- P8-C9: 1.839
- P8-C10: 1.830

angle: value (degrees)
- C1-C2-O3: 126.1
- C1-C2-O4: 110.1
- O3-C2-O4: 123.8
- C2-O4-C5: 116.1
- O4-C5-C6: 119.7
- C5-C6-C7: 176.0
- C6-C7-P8: 124.4
- C7-P8-C9: 98.5
- C7-P8-C10: 100.3
- C9-P8-C10: 100.0